Calculated tautomeric equilibria (gas phase, 298.15 K, from a machine-learned potential, ±0.03 eV)

| tautomer A | tautomer B | ΔH (A to B) (eV) | ΔG (A to B) (eV) | B at equilibrium (%) |
| --- | --- | --- | --- | --- |
| CS(=O)(=O)C(N=C(O)c1ccccc1)C1CC1 | CS(=O)(=O)C(NC(=O)c1ccccc1)C1CC1 | -0.370 | -0.419 | >99 |
| CS(=O)(=O)C(O)N=C(O)c1ccccc1 | CS(=O)(=O)C(O)NC(=O)c1ccccc1 | -0.361 | -0.372 | >99 |